Isomers, computed (gas phase, 298.15 K, ±0.3 kcal/mol)

C10H10F7NO2S:

{"isomer": "N#C[C@]1(S)C[C@@](F)(CCO)[C@@](OC(F)(F)F)(C(F)(F)F)C1", "relative_enthalpy_kcal_per_mol": 1.2}
{"isomer": "N#C[C@]1(S)C[C@@](F)(CCO)[C@](OC(F)(F)F)(C(F)(F)F)C1", "relative_enthalpy_kcal_per_mol": 0.6}
{"isomer": "N#C[C@]1(S)C[C@](F)(CCO)[C@@](OC(F)(F)F)(C(F)(F)F)C1", "relative_enthalpy_kcal_per_mol": 0.1}
{"isomer": "N#C[C@]1(S)C[C@](F)(CCO)[C@](OC(F)(F)F)(C(F)(F)F)C1", "relative_enthalpy_kcal_per_mol": 0.0}

C11H12O2:

{"isomer": "O[C@H]1C[C@@H]1/C=C/Oc1ccccc1", "relative_enthalpy_kcal_per_mol": 1.4}
{"isomer": "O[C@H]1C[C@H]1/C=C/Oc1ccccc1", "relative_enthalpy_kcal_per_mol": 1.0}
{"isomer": "O[C@H]1C[C@H]1/C=C\\Oc1ccccc1", "relative_enthalpy_kcal_per_mol": 0.1}
{"isomer": "O[C@H]1C[C@@H]1/C=C\\Oc1ccccc1", "relative_enthalpy_kcal_per_mol": 0.0}